## Computed conformers (gas phase, atoms numbered as in the SMILES, hydrogens last, ±0.1 kcal/mol)

### COC(=O)/C=C\[C@@H]1c2snnc2S[C@@H]1N(C)C

conformer: shape, energy above the lowest (kcal/mol)
1: C1-O2-C3-O4 0°; O2-C3-C5-C6 170°; C5-C6-C7-C8 -154°; S13-C14-N15-C16 72°, 0.00
2: C1-O2-C3-O4 -2°; O2-C3-C5-C6 -4°; C5-C6-C7-C8 -76°; S13-C14-N15-C16 69°, 1.59
3: C1-O2-C3-O4 -1°; O2-C3-C5-C6 -10°; C5-C6-C7-C8 -150°; S13-C14-N15-C16 -56°, 2.15
4: C1-O2-C3-O4 0°; O2-C3-C5-C6 -171°; C5-C6-C7-C8 -85°; S13-C14-N15-C16 178°, 2.21

### COC(=O)c1cc(/C=N/O)cs1

1: C1-O2-C3-O4 0°; O2-C3-C5-C6 0°; C6-C7-C8-N9 0°; C8-N9-O10-H18 -180°, 0.00
2: C1-O2-C3-O4 0°; O2-C3-C5-C6 -180°; C6-C7-C8-N9 0°; C8-N9-O10-H18 -180°, 0.01
3: C1-O2-C3-O4 0°; O2-C3-C5-C6 -180°; C6-C7-C8-N9 -180°; C8-N9-O10-H18 -180°, 0.59
4: C1-O2-C3-O4 0°; O2-C3-C5-C6 0°; C6-C7-C8-N9 -180°; C8-N9-O10-H18 -180°, 0.79

19
COC(=O)c1cc(/C=N/O)cs1 conformer 1, 0.00 kcal/mol
C 3.5260 -1.3374 -1.0002
O 2.2287 -0.8822 -0.5975
C 1.7492 0.1269 -1.3364
O 2.3373 0.6258 -2.2652
C 0.4204 0.5548 -0.8787
C -0.3335 0.0651 0.1513
C -1.5721 0.7525 0.2819
C -2.5911 0.4671 1.2800
N -2.4033 -0.4641 2.1345
O -3.5028 -0.5670 2.9909
C -1.7052 1.7427 -0.6626
S -0.3578 1.8498 -1.6983
H 3.7776 -2.1364 -0.3131
H 3.4956 -1.7032 -2.0230
H 4.2469 -0.5274 -0.9318
H -0.0207 -0.7469 0.7872
H -3.5087 1.0495 1.2911
H -3.2451 -1.2811 3.5778
H -2.5413 2.4116 -0.7880

19
COC(=O)c1cc(/C=N/O)cs1 conformer 2, 0.01 kcal/mol
C -3.8620 1.7766 0.2257
O -2.8967 0.7244 0.1164
C -1.6199 1.1397 0.1361
O -1.2858 2.2923 0.2419
C -0.6841 0.0121 0.0117
C 0.6787 0.1141 0.0004
C 1.3122 -1.1522 -0.1326
C 2.7487 -1.3778 -0.1748
N 3.5541 -0.3902 -0.0840
O 4.8767 -0.8358 -0.1467
C 0.3954 -2.1736 -0.2173
S -1.2125 -1.6184 -0.1385
H -4.8280 1.2873 0.1925
H -3.7312 2.3109 1.1627
H -3.7526 2.4730 -0.6013
H 1.1996 1.0546 0.0838
H 3.1276 -2.3908 -0.2832
H 5.3765 -0.0202 -0.0692
H 0.6032 -3.2260 -0.3237

19
COC(=O)c1cc(/C=N/O)cs1 conformer 3, 0.59 kcal/mol
C 3.0378 -3.1056 -0.0401
O 1.8370 -2.3891 -0.3490
C 1.7011 -1.2258 0.3065
O 2.5065 -0.7956 1.0934
C 0.4518 -0.5439 -0.0546
C 0.0359 0.6639 0.4403
C -1.2133 1.0704 -0.0939
C -1.8655 2.3200 0.2788
N -2.9952 2.6364 -0.2262
O -3.4231 3.8687 0.2743
C -1.7089 0.1461 -0.9871
S -0.6775 -1.1899 -1.1728
H 3.9084 -2.5042 -0.2866
H 3.0638 -3.3573 1.0166
H 3.0038 -4.0016 -0.6482
H 0.6154 1.2238 1.1587
H -1.3783 2.9794 0.9922
H -4.2643 3.9954 -0.1693
H -2.6350 0.2089 -1.5330

19
COC(=O)c1cc(/C=N/O)cs1 conformer 4, 0.79 kcal/mol
C 1.9815 2.8532 -2.1476
O 1.3332 1.8956 -1.3017
C 0.5314 1.0421 -1.9555
O 0.3551 1.0600 -3.1494
C -0.1027 0.0860 -1.0407
C 0.0305 -0.0264 0.3189
C -0.7493 -1.0836 0.8545
C -0.7757 -1.4051 2.2764
N -1.4916 -2.3692 2.7110
O -1.3569 -2.4881 4.0966
C -1.4532 -1.7426 -0.1295
S -1.1746 -1.0926 -1.6733
H 2.5822 3.4639 -1.4842
H 2.6063 2.3473 -2.8786
H 1.2428 3.4580 -2.6662
H 0.6637 0.6256 0.9007
H -0.1768 -0.8129 2.9634
H -1.9291 -3.2309 4.3007
H -2.1167 -2.5802 0.0047

### COC(=O)c1cc(/C=N\O)cs1

1: C1-O2-C3-O4 0°; O2-C3-C5-C6 -180°; C6-C7-C8-N9 180°; C8-N9-O10-H18 180°, 0.00
2: C1-O2-C3-O4 0°; O2-C3-C5-C6 1°; C6-C7-C8-N9 180°; C8-N9-O10-H18 180°, 0.20
3: C1-O2-C3-O4 0°; O2-C3-C5-C6 -1°; C6-C7-C8-N9 0°; C8-N9-O10-H18 180°, 0.75
4: C1-O2-C3-O4 0°; O2-C3-C5-C6 179°; C6-C7-C8-N9 -1°; C8-N9-O10-H18 -180°, 0.80

19
COC(=O)c1cc(/C=N\O)cs1 conformer 1, 0.00 kcal/mol
C -3.5701 0.3362 -2.2695
O -2.6524 0.0807 -1.2003
C -1.3713 0.3530 -1.4924
O -0.9964 0.7814 -2.5548
C -0.4843 0.0637 -0.3577
C 0.8706 0.2438 -0.3488
C 1.4718 -0.1241 0.8874
C 2.9112 0.0070 1.0730
N 3.6515 -0.2537 2.0859
O 2.9147 -0.7427 3.1689
C 0.5268 -0.5788 1.7866
S -1.0454 -0.5571 1.1411
H -3.5224 1.3806 -2.5648
H -3.3318 -0.2893 -3.1254
H -4.5492 0.0916 -1.8753
H 1.4066 0.6270 -1.2042
H 3.4777 0.3859 0.2317
H 3.5978 -0.8865 3.8273
H 0.6947 -0.9188 2.7911

19
COC(=O)c1cc(/C=N\O)cs1 conformer 2, 0.20 kcal/mol
C 2.1416 -2.0094 -2.8016
O 1.3470 -1.4584 -1.7442
C 1.2088 -0.1259 -1.8017
O 1.6949 0.5680 -2.6616
C 0.3956 0.3847 -0.6916
C -0.1820 -0.3007 0.3416
C -0.8961 0.5468 1.2354
C -1.5761 -0.0151 2.3953
N -2.2655 0.5488 3.3163
O -2.3520 1.9328 3.1408
C -0.8280 1.8666 0.8326
S 0.0785 2.0671 -0.5907
H 3.1540 -1.6176 -2.7535
H 2.1357 -3.0808 -2.6396
H 1.7085 -1.7618 -3.7666
H -0.0974 -1.3706 0.4544
H -1.5058 -1.0874 2.5282
H -2.8881 2.1967 3.8918
H -1.2735 2.7163 1.3146

19
COC(=O)c1cc(/C=N\O)cs1 conformer 3, 0.75 kcal/mol
C -2.8316 -0.5348 -2.3861
O -1.7163 -0.2972 -1.5189
C -1.9098 -0.6986 -0.2557
O -2.9251 -1.2166 0.1428
C -0.7382 -0.4307 0.5885
C 0.4638 0.1244 0.2408
C 1.3536 0.2172 1.3510
C 2.7153 0.7369 1.4028
N 3.4613 1.2315 0.4865
O 2.8292 1.2652 -0.7604
C 0.7692 -0.2779 2.4991
S -0.8110 -0.8449 2.2526
H -2.5350 -0.1419 -3.3512
H -3.0384 -1.5998 -2.4499
H -3.7139 -0.0212 -2.0140
H 0.6962 0.4471 -0.7576
H 3.2065 0.7133 2.3676
H 3.5076 1.6536 -1.3169
H 1.2166 -0.3255 3.4790

19
COC(=O)c1cc(/C=N\O)cs1 conformer 4, 0.80 kcal/mol
C -0.2396 -4.0292 -0.6896
O -0.4722 -2.7987 0.0051
C 0.0730 -1.7202 -0.5816
O 0.7134 -1.7579 -1.6012
C -0.2104 -0.4932 0.1770
C 0.2251 0.7594 -0.1599
C -0.2088 1.7502 0.7682
C 0.0421 3.1873 0.7697
N 0.7145 3.9224 -0.0356
O 1.2866 3.1905 -1.0788
C -0.9646 1.1902 1.7780
S -1.1483 -0.4893 1.6166
H -0.6791 -3.9877 -1.6826
H 0.8272 -4.2150 -0.7788
H -0.7160 -4.7951 -0.0893
H 0.8257 0.9495 -1.0312
H -0.4004 3.7562 1.5780
H 1.7470 3.8718 -1.5732
H -1.4151 1.7088 2.6091

### COc1cc2c[nH]cc2nn1

1: C1-O2-C3-C4 -180°, 0.00
2: C1-O2-C3-C4 0°, 2.12

18
COc1cc2c[nH]cc2nn1 conformer 1, 0.00 kcal/mol
C -1.7067 2.3171 -2.0909
O -1.8680 1.0341 -1.4910
C -0.8485 0.5762 -0.7331
C -0.9894 -0.6601 -0.1488
C 0.1020 -1.0814 0.6251
C 0.4292 -2.1979 1.3818
N 1.6808 -1.9668 1.8905
C 2.1895 -0.7699 1.5136
C 1.2152 -0.1784 0.7090
N 1.2684 1.0271 0.0979
N 0.2393 1.3880 -0.6131
H -0.8487 2.3317 -2.7588
H -1.5752 3.0884 -1.3356
H -2.6235 2.4827 -2.6469
H -1.8892 -1.2383 -0.2961
H -0.1019 -3.1070 1.5920
H 2.1678 -2.6168 2.4810
H 3.1589 -0.4285 1.8237

18
COc1cc2c[nH]cc2nn1 conformer 2, 2.12 kcal/mol
C -1.4347 2.3238 -1.9339
O -0.4601 2.5228 -0.9309
C -0.0347 1.4161 -0.2852
C -0.4768 0.1429 -0.5296
C 0.1132 -0.8590 0.2727
C 0.0042 -2.2327 0.3992
N 0.8780 -2.6033 1.3914
C 1.5465 -1.5465 1.9135
C 1.0857 -0.4276 1.2277
N 1.4643 0.8682 1.3993
N 0.9118 1.7641 0.6555
H -2.3448 1.8864 -1.5183
H -1.0545 1.6801 -2.7299
H -1.6552 3.3063 -2.3357
H -1.2197 -0.0820 -1.2784
H -0.6000 -2.9585 -0.1124
H 1.0068 -3.5512 1.6951
H 2.2701 -1.6500 2.7000

### N#Cc1ccc(C(=O)C[C@@H]2CNc3nsnc3[C@@H]2[N+](=O)[O-])cc1

1: C5-C6-C7-O8 173°; C6-C7-C9-C10 -168°; C7-C9-C10-C11 -173°; C17-C18-N19-O20 -38°, 0.00
2: C5-C6-C7-O8 20°; C6-C7-C9-C10 -161°; C7-C9-C10-C11 -173°; C17-C18-N19-O20 148°, 0.26
3: C5-C6-C7-O8 2°; C6-C7-C9-C10 177°; C7-C9-C10-C11 -73°; C17-C18-N19-O20 141°, 0.29
4: C5-C6-C7-O8 -177°; C6-C7-C9-C10 175°; C7-C9-C10-C11 -67°; C17-C18-N19-O20 154°, 2.40
5: C5-C6-C7-O8 171°; C6-C7-C9-C10 -167°; C7-C9-C10-C11 -155°; C17-C18-N19-O20 -48°, 3.09

### N#Cc1ccc(C(=O)C[C@@H]2CNc3nsnc3[C@H]2[N+](=O)[O-])cc1

1: C5-C6-C7-O8 0°; C6-C7-C9-C10 176°; C7-C9-C10-C11 -70°; C17-C18-N19-O20 25°, 0.00
2: C5-C6-C7-O8 3°; C6-C7-C9-C10 -179°; C7-C9-C10-C11 -164°; C17-C18-N19-O20 29°, 0.71
3: C5-C6-C7-O8 157°; C6-C7-C9-C10 136°; C7-C9-C10-C11 -61°; C17-C18-N19-O20 -156°, 1.02
4: C5-C6-C7-O8 -174°; C6-C7-C9-C10 -83°; C7-C9-C10-C11 -69°; C17-C18-N19-O20 67°, 1.43